Acidities (computed, gas phase, 298.15 K, ±0.02 eV):

NC=C=Cc1ccc(C(F)(F)F)cc1

ion formed	atom	deprotonation enthalpy (eV)
[NH-]C=C=Cc1ccc(C(F)(F)F)cc1	N	15.460

O=C1CC(S)CCN1C1CC1

ion formed	atom	deprotonation enthalpy (eV)
O=C1CC([S-])CCN1C1CC1	S	14.917
O=C1[CH-]C(S)CCN1C1CC1	C	15.768